Calculated bond lengths and angles (isolated molecules, atoms numbered as in the SMILES, hydrogens last):

CC(=O)Nc1cc2ccc(N)cc2o1

bond	length (Å)
C1-C2	1.507
C2=O3	1.213
C2-N4	1.372
N4-C5	1.383
C5:C6	1.351
C6:C7	1.445
C7:C8	1.395
C8:C9	1.386
C9:C10	1.405
C10-N11	1.402
C10:C12	1.395
C12:C13	1.381
C13:O14	1.371
O14:C5	1.370
C13:C7	1.394

angle	value (degrees)
C1-C2-O3	122.9
C1-C2-N4	114.9
O3-C2-N4	122.2
C2-N4-C5	124.3
N4-C5-C6	134.5
N4-C5-O14	112.1
C6-C5-O14	113.3
C5-C6-C7	104.8
C6-C7-C8	135.9
C6-C7-C13	106.2
C8-C7-C13	117.9
C7-C8-C9	118.9
C8-C9-C10	121.8
C9-C10-N11	119.7

O=C(NCF)NCC(F)(F)F

bond	length (Å)
O1=C2	1.211
C2-N3	1.385
N3-C4	1.414
C4-F5	1.391
C2-N6	1.375
N6-C7	1.436
C7-C8	1.512
C8-F9	1.345
C8-F10	1.331
C8-F11	1.334

angle	value (degrees)
O1-C2-N3	123.1
O1-C2-N6	123.2
N3-C2-N6	113.7
C2-N3-C4	119.1
N3-C4-F5	111.4
C2-N6-C7	119.4
N6-C7-C8	111.9
C7-C8-F9	110.8
C7-C8-F10	112.4
C7-C8-F11	110.8
F9-C8-F10	107.1
F9-C8-F11	107.5
F10-C8-F11	108.2

CS(=O)(=O)[C@H](N)c1nnc(F)[nH]1

bond	length (Å)
C1-S2	1.761
S2=O3	1.443
S2=O4	1.430
S2-C5	1.813
C5-N6	1.436
C5-C7	1.491
C7:N8	1.304
N8:N9	1.391
N9:C10	1.291
C10-F11	1.307
C10:N12	1.353
N12:C7	1.365

angle	value (degrees)
C1-S2-O3	109.1
C1-S2-O4	109.2
C1-S2-C5	104.1
O3-S2-O4	119.5
O3-S2-C5	106.7
O4-S2-C5	107.1
S2-C5-N6	109.2
S2-C5-C7	111.1
N6-C5-C7	110.5
C5-C7-N8	124.2
C5-C7-N12	125.1
N8-C7-N12	110.7
C7-N8-N9	107.7
N8-N9-C10	105.2

C#CCC[C@H](Br)c1ccc(F)cc1

bond	length (Å)
C1#C2	1.206
C2-C3	1.462
C3-C4	1.533
C4-C5	1.521
C5-Br6	1.965
C5-C7	1.498
C7:C8	1.396
C8:C9	1.387
C9:C10	1.385
C10-F11	1.342
C10:C12	1.381
C12:C13	1.392
C13:C7	1.392

angle	value (degrees)
C1-C2-C3	178.4
C2-C3-C4	112.6
C3-C4-C5	111.6
C4-C5-Br6	108.2
C4-C5-C7	113.9
Br6-C5-C7	110.4
C5-C7-C8	121.3
C5-C7-C13	119.5
C8-C7-C13	119.1
C7-C8-C9	120.8
C8-C9-C10	118.5
C9-C10-F11	118.7
C9-C10-C12	122.3
F11-C10-C12	119.0